# Bond lengths and angles (calculated, isolated molecules, atoms numbered as in the SMILES, hydrogens last)

## CP(C)C[C@H](CN)c1ccc(Cl)cc1

bond: length (Å)
C1-P2: 1.838
P2-C3: 1.839
P2-C4: 1.846
C4-C5: 1.532
C5-C6: 1.531
C6-N7: 1.460
C5-C8: 1.508
C8:C9: 1.393
C9:C10: 1.391
C10:C11: 1.387
C11-Cl12: 1.732
C11:C13: 1.389
C13:C14: 1.388
C14:C8: 1.396

angle: value (degrees)
C1-P2-C3: 98.1
C1-P2-C4: 97.7
C3-P2-C4: 101.9
P2-C4-C5: 114.4
C4-C5-C6: 111.2
C4-C5-C8: 112.0
C6-C5-C8: 110.9
C5-C6-N7: 110.4
C5-C8-C9: 120.9
C5-C8-C14: 120.9
C9-C8-C14: 118.2
C8-C9-C10: 121.4
C9-C10-C11: 119.1
C10-C11-Cl12: 119.6

## CP(C)C[C@H](CN)c1ccc(N)cc1

bond: length (Å)
C1-P2: 1.838
P2-C3: 1.839
P2-C4: 1.850
C4-C5: 1.533
C5-C6: 1.535
C6-N7: 1.456
C5-C8: 1.509
C8:C9: 1.393
C9:C10: 1.390
C10:C11: 1.394
C11-N12: 1.398
C11:C13: 1.397
C13:C14: 1.387
C14:C8: 1.396

angle: value (degrees)
C1-P2-C3: 98.1
C1-P2-C4: 101.9
C3-P2-C4: 97.9
P2-C4-C5: 114.1
C4-C5-C6: 110.5
C4-C5-C8: 111.9
C6-C5-C8: 111.7
C5-C6-N7: 115.8
C5-C8-C9: 121.2
C5-C8-C14: 121.3
C9-C8-C14: 117.5
C8-C9-C10: 121.6
C9-C10-C11: 120.4
C10-C11-N12: 120.8

## CS(=O)(=O)[C@H](CN)CB(O)O

bond: length (Å)
C1-S2: 1.762
S2=O3: 1.442
S2=O4: 1.437
S2-C5: 1.801
C5-C6: 1.523
C6-N7: 1.462
C5-C8: 1.531
C8-B9: 1.582
B9-O10: 1.365
B9-O11: 1.363

angle: value (degrees)
C1-S2-O3: 107.4
C1-S2-O4: 108.6
C1-S2-C5: 106.5
O3-S2-O4: 118.9
O3-S2-C5: 106.4
O4-S2-C5: 108.4
S2-C5-C6: 111.6
S2-C5-C8: 105.9
C6-C5-C8: 112.9
C5-C6-N7: 111.7
C5-C8-B9: 113.1
C8-B9-O10: 116.8
C8-B9-O11: 124.8
O10-B9-O11: 118.0

## CS(=O)(=O)[C@H](CN)CCCO

bond: length (Å)
C1-S2: 1.762
S2=O3: 1.447
S2=O4: 1.435
S2-C5: 1.794
C5-C6: 1.524
C6-N7: 1.460
C5-C8: 1.544
C8-C9: 1.528
C9-C10: 1.522
C10-O11: 1.417

angle: value (degrees)
C1-S2-O3: 106.4
C1-S2-O4: 108.9
C1-S2-C5: 107.1
O3-S2-O4: 118.7
O3-S2-C5: 106.6
O4-S2-C5: 108.5
S2-C5-C6: 112.9
S2-C5-C8: 107.5
C6-C5-C8: 110.7
C5-C6-N7: 112.5
C5-C8-C9: 112.9
C8-C9-C10: 113.6
C9-C10-O11: 113.5